Calculated geometry (gas phase, Å, at the energy minimum)

15
C6H8O
H 1.857 -1.497 -1.251
C -0.454 -0.919 0.011
O -3.594 0.570 0.569
C 1.896 -0.578 -0.682
C -2.649 0.230 -0.020
C -1.577 -0.165 -0.667
C 0.839 -0.144 0.006
H -1.518 0.090 -1.714
H -0.307 -1.877 -0.488
H 1.822 1.620 0.736
C 0.859 1.120 0.810
H 0.081 1.804 0.473
H 0.661 0.905 1.862
H -0.743 -1.134 1.042
H 2.827 -0.027 -0.689

Structure: C=C(C)CC=C=O

16
C3H5N3O3S2
S -1.100 0.787 0.613
N 2.308 0.487 -1.473
H -1.956 -0.485 2.339
O -1.288 2.054 1.248
H -0.728 -1.395 1.397
H -0.220 -0.139 2.579
N 0.477 -0.930 -1.857
C 1.054 0.084 -1.116
C -0.978 -0.447 1.864
H 1.177 -1.502 -2.308
C 0.495 0.833 -0.102
N 2.731 1.503 -0.795
O -0.344 -1.782 -1.086
H -1.228 -1.427 -1.242
S 1.626 2.028 0.323
O -2.028 0.332 -0.383

Structure: CS(=O)(=O)c1snnc1NO

19
C9H8FN
C 2.872 -0.291 0.138
H -4.455 0.680 -0.168
C -1.968 0.678 0.179
F 3.765 -2.192 -0.907
C 1.438 -1.901 -0.967
H 1.344 -2.822 -1.521
H 1.871 1.372 1.033
H -2.289 -0.179 -0.403
C 0.465 0.049 0.098
H -0.429 1.766 1.059
H -0.650 -1.487 -0.924
H -2.666 2.455 1.206
H 3.866 0.017 0.425
C 1.749 0.455 0.472
C -3.005 1.602 0.619
C -0.674 0.883 0.477
C 2.692 -1.458 -0.578
C 0.330 -1.143 -0.625
N -4.258 1.515 0.387

Structure: N=C/C=C/c1ccc(F)cc1

19
C9H8FN
C 0.863 1.488 -1.477
C -0.448 -0.494 1.470
C -1.709 -0.927 1.297
H -1.047 1.255 -0.549
C 0.446 0.076 0.452
C 2.693 0.281 -0.446
C -0.009 0.957 -0.534
C 1.809 -0.234 0.492
C -2.418 -1.026 0.022
H 3.745 0.039 -0.430
N -3.658 -1.306 -0.120
H 0.523 2.174 -2.238
H -2.254 -1.284 2.164
H -0.025 -0.575 2.465
C 2.198 1.132 -1.418
F 3.045 1.642 -2.324
H -4.097 -1.421 0.796
H -1.838 -0.882 -0.886
H 2.180 -0.896 1.263

Structure: N=C/C=C\c1ccc(F)cc1

27
C8H14O3S2
O 1.167 2.296 -0.799
H -2.568 -2.005 -0.515
S 0.028 1.551 -1.250
H 1.087 -1.126 -0.331
H 1.090 0.855 1.225
H -0.725 3.019 -2.858
H -2.090 2.155 -2.087
S 1.754 -1.986 1.785
H 3.486 -1.051 0.399
H -1.229 1.774 0.696
H -0.381 -3.060 0.230
H 4.040 -1.472 2.028
C 0.218 0.211 1.128
O 0.210 0.479 -2.191
C -1.630 -1.456 -0.479
H 3.122 0.018 1.776
C -1.950 -0.007 -0.227
C 0.601 -1.184 0.646
H -1.120 -2.121 1.518
C 3.236 -1.015 1.457
C -1.153 2.677 -1.919
H -1.175 -1.488 -1.473
H -0.233 0.117 2.118
C -0.801 0.897 0.210
C -0.649 -2.049 0.534
H -1.280 3.507 -1.230
O -3.055 0.463 -0.389

Structure: CS[C@H]1CCC(=O)[C@H](S(C)(=O)=O)C1

27
C8H14O3S2
H -0.450 1.186 3.703
H 1.349 -0.132 -1.569
S -0.696 -0.673 2.285
H 0.223 -3.005 -3.840
S -0.296 -0.817 -3.147
H 0.106 3.280 -0.523
O -0.641 2.286 1.648
O -2.108 -0.465 2.179
C 0.097 0.122 0.882
H 1.497 2.194 -0.451
H 0.395 1.898 -2.631
C 0.412 -2.457 -2.920
H -0.508 -0.394 4.556
H -1.474 -0.495 -0.464
H 0.990 0.103 3.729
O -0.172 -2.010 2.310
H -1.150 1.588 -1.852
C -0.120 1.626 0.779
C 0.404 2.234 -0.500
H 1.487 -2.392 -2.764
C -0.096 0.162 3.716
H -0.166 -1.661 -0.285
C -0.391 -0.601 -0.385
H -0.055 -2.988 -2.095
C 0.262 -0.008 -1.628
C -0.069 1.475 -1.741
H 1.170 -0.057 1.007

Structure: CS[C@H]1CCC(=O)[C@@H](S(C)(=O)=O)C1